Reaction thermochemistry, computed (isolated molecules, 298.15 K, ±3 kJ/mol)

reaction	type	ΔH (kJ/mol)
CS(=O)(=O)CC(N)C#N + methane, C ⇌ CC(N)C#N + dimethyl sulfone, CS(C)(=O)=O	exchange of groups with methane	4
CS(=O)(=O)CC(N)C#N + chlorine, ClCl ⇌ CS(=O)(=O)C(Cl)C(N)C#N + hydrogen chloride, Cl	chlorination of a saturated carbon	-102
CS(=O)(=O)CC(N)C#N + chlorine, ClCl ⇌ CS(=O)(=O)CC(N)(Cl)C#N + hydrogen chloride, Cl	chlorination of a saturated carbon	-115
CS(=O)(=O)CC(N)C#N + methane, C ⇌ acetonitrile, CC#N + CS(=O)(=O)CCN	exchange of groups with methane	1
CSC(N)(C#N)C[N+](=O)[O-] + water, O ⇌ CSC(N)(C[N+](=O)[O-])C(N)=O	addition of water to the C≡N bond	-103
CSC(N)(C#N)C[N+](=O)[O-] + methane, C ⇌ CC[N+](=O)[O-] + CSC(N)C#N	exchange of groups with methane	9
CSC(N)(C#N)C[N+](=O)[O-] + hydrogen peroxide, OO ⇌ CS(=O)C(N)(C#N)C[N+](=O)[O-] + water, O	oxidation of the sulfur atom with hydrogen peroxide	-213
CSC(N)(C#N)C[N+](=O)[O-] + chlorine, ClCl ⇌ N#CC(N)(C[N+](=O)[O-])SCCl + hydrogen chloride, Cl	chlorination of a saturated carbon	-103
C[Si](C)(C)C(N)(C#N)COc1ccccc1 + nitric acid, O[N+](=O)[O-] ⇌ C[Si](C)(C)C(N)(C#N)COc1ccc([N+](=O)[O-])cc1 + water, O	nitration of the aromatic ring with nitric acid	-130
C[Si](C)(C)C(N)(C#N)COc1ccccc1 + methane, C ⇌ CCOc1ccccc1 + C[Si](C)(C)C(N)C#N	exchange of groups with methane	18
C[Si](C)(C)C(N)(C#N)COc1ccccc1 + chlorine, ClCl ⇌ C[Si](C)(C)C(N)(C#N)COc1ccc(Cl)cc1 + hydrogen chloride, Cl	chlorination of the aromatic ring	-121
C[Si](C)(C)C(N)(C#N)COc1ccccc1 + chlorine, ClCl ⇌ C[Si](C)(CCl)C(N)(C#N)COc1ccccc1 + hydrogen chloride, Cl	chlorination of a saturated carbon	-102
Cc1ccc(CC(N)(C#N)c2ccccc2)cc1 + chlorine, ClCl ⇌ Cc1ccc(CC(N)(C#N)c2ccccc2Cl)cc1 + hydrogen chloride, Cl	chlorination of the aromatic ring	-105
Cc1ccc(CC(N)(C#N)c2ccccc2)cc1 + methane, C ⇌ hydrogen cyanide, C#N + Cc1ccc(CC(C)(N)c2ccccc2)cc1	exchange of groups with methane	34
Cc1ccc(CC(N)(C#N)c2ccccc2)cc1 + chlorine, ClCl ⇌ Cc1ccc(CC(N)(C#N)c2cccc(Cl)c2)cc1 + hydrogen chloride, Cl	chlorination of the aromatic ring	-123
Cc1ccc(CC(N)(C#N)c2ccccc2)cc1 + methane, C ⇌ Cc1ccc(CC(N)C#N)cc1 + toluene, Cc1ccccc1	exchange of groups with methane	21
N#CC(N)(Br)CC(F)(F)F ⇌ N#CC(N)=CC(F)(F)F + hydrogen bromide, Br	loss of hydrogen bromide	41
N#CC(N)(Br)CC(F)(F)F + water, O ⇌ NC(=O)C(N)(Br)CC(F)(F)F	addition of water to the C≡N bond	-103
N#CC(N)(Br)CC(F)(F)F + hydrogen chloride, Cl ⇌ N#CC(N)(Cl)CC(F)(F)F + hydrogen bromide, Br	exchange of bromine for chlorine	10
N#CC(N)(Br)CC(F)(F)F + methane, C ⇌ hydrogen cyanide, C#N + CC(N)(Br)CC(F)(F)F	exchange of groups with methane	-9